## Computed acidities (isolated molecules, 298.15 K, ±0.5 kcal/mol)

### O=C1CCCC1C1CC1

| ion formed | atom | deprotonation enthalpy (kcal/mol) |
| --- | --- | --- |
| O=C1CCC[C-]1C1CC1 | C | 363.6 |
| O=C1[CH-]CCC1C1CC1 | C | 364.3 |

### N#Cc1ocnc1CO

| ion formed | atom | deprotonation enthalpy (kcal/mol) |
| --- | --- | --- |
| N#Cc1ocnc1C[O-] | O | 360.1 |

### C=C=CCO

| ion formed | atom | deprotonation enthalpy (kcal/mol) |
| --- | --- | --- |
| C=C=CC[O-] | O | 372.2 |